Isomers (calculated, gas phase, 298.15 K)

**C3H8BFO4 (±0.4 kcal/mol)**

isomer	ΔH relative to the lowest isomer listed (kcal/mol)
OB(O)CC(O)(O)CF	0.0
OB(O)COCOCF	22.7

**C13H23ClN2O2S (±0.3 kcal/mol)**

isomer	ΔH relative to the lowest isomer listed (kcal/mol)
CS[C@]1(N[C@H](O)[C@]23N[C@H]2CCCCO3)CC[C@H](Cl)C1	0.0
CS[C@]1(N[C@@H](O)[C@]23N[C@H]2CCCCO3)CC[C@@H](Cl)C1	1.6
CS[C@]1(N[C@H](O)[C@@]23N[C@@H]2CCCCO3)CC[C@H](Cl)C1	2.2

**C14H16O2 (±0.3 kcal/mol)**

isomer	ΔH relative to the lowest isomer listed (kcal/mol)
Cc1ccc(/C=C/[C@H]2C[C@@H]2CC(=O)O)cc1	0.0
Cc1ccc(/C=C\[C@H]2C[C@@H]2CC(=O)O)cc1	0.6
Cc1ccc(/C=C/[C@H]2C[C@H]2CC(=O)O)cc1	0.6
Cc1ccc(/C=C\[C@H]2C[C@H]2CC(=O)O)cc1	0.7

**C9H4F3N3O2S (±0.8 kcal/mol)**

isomer	ΔH relative to the lowest isomer listed (kcal/mol)
O=C(c1cc(OC(F)(F)F)ccn1)c1ncns1	0.0
O=C(c1cccc(OC(F)(F)F)c1)c1nnsn1	17.4